**Conformers, computed (gas phase, atoms numbered as in the SMILES, hydrogens last, ±0.1 kcal/mol)**

**C[Si](C)(C)[C@H](Cl)[Si](C)(C)c1ccc(O)c(COC#N)c1**

conformer	shape	relative energy (kcal/mol)
1	C1-Si2-C5-Cl6 53°; Si2-C5-Si7-C8 173°; C5-Si7-C10-C11 120°; C12-C13-O14-H39 -1°; C13-C15-C16-O17 -88°	0.00
2	C1-Si2-C5-Cl6 53°; Si2-C5-Si7-C8 -74°; C5-Si7-C10-C11 72°; C12-C13-O14-H39 -157°; C13-C15-C16-O17 -64°; hydrogen bond O14-H···O17 2.25 Å	1.21
3	C1-Si2-C5-Cl6 -59°; Si2-C5-Si7-C8 61°; C5-Si7-C10-C11 -87°; C12-C13-O14-H39 -1°; C13-C15-C16-O17 -87°	2.71
4	C1-Si2-C5-Cl6 54°; Si2-C5-Si7-C8 167°; C5-Si7-C10-C11 -106°; C12-C13-O14-H39 -158°; C13-C15-C16-O17 -59°; hydrogen bond O14-H···O17 2.10 Å	2.77
5	C1-Si2-C5-Cl6 -166°; Si2-C5-Si7-C8 -169°; C5-Si7-C10-C11 -71°; C12-C13-O14-H39 0°; C13-C15-C16-O17 -81°	3.01

**C[Si](C)(C)C(F)(F)C1CCC1**

conformer	shape	relative energy (kcal/mol)
1	C1-Si2-C5-F6 -53°; Si2-C5-C8-C9 -175°	0.00
2	C1-Si2-C5-F6 -66°; Si2-C5-C8-C9 -177°	1.03
3	C1-Si2-C5-F6 173°; Si2-C5-C8-C9 -51°	2.14
4	C1-Si2-C5-F6 -173°; Si2-C5-C8-C9 68°	2.22

**C[Si](C)(C)C(F)(F)[C@H]1CCCN(Cc2nnn[nH]2)CC1**

conformer	shape	relative energy (kcal/mol)
1	C1-Si2-C5-F6 172°; Si2-C5-C8-C9 54°; C11-N12-C13-C14 -162°; N12-C13-C14-N15 -150°	0.00
2	C1-Si2-C5-F6 43°; Si2-C5-C8-C9 53°; C11-N12-C13-C14 -73°; N12-C13-C14-N15 147°	0.06
3	C1-Si2-C5-F6 -57°; Si2-C5-C8-C9 -60°; C11-N12-C13-C14 -71°; N12-C13-C14-N15 147°	0.14
4	C1-Si2-C5-F6 -52°; Si2-C5-C8-C9 167°; C11-N12-C13-C14 -162°; N12-C13-C14-N15 -149°	0.71
5	C1-Si2-C5-F6 65°; Si2-C5-C8-C9 -58°; C11-N12-C13-C14 -161°; N12-C13-C14-N15 -146°	0.83

**C[Si](C)(C)C(N)(N)c1cc(NO)on1**

conformer	shape	relative energy (kcal/mol)
1	C1-Si2-C5-N6 70°; Si2-C5-N6-H24 65°; Si2-C5-N7-H26 -177°; Si2-C5-C8-C9 83°; C9-C10-N11-O12 23°	0.00
2	C1-Si2-C5-N6 -175°; Si2-C5-N6-H24 59°; Si2-C5-N7-H26 85°; Si2-C5-C8-C9 88°; C9-C10-N11-O12 23°	0.68
3	C1-Si2-C5-N6 -49°; Si2-C5-N6-H24 179°; Si2-C5-N7-H26 -178°; Si2-C5-C8-C9 83°; C9-C10-N11-O12 125°	0.93
4	C1-Si2-C5-N6 49°; Si2-C5-N6-H24 -61°; Si2-C5-N7-H26 -68°; Si2-C5-C8-C9 -95°; C9-C10-N11-O12 24°	2.60

**C[Si](C)(C)[C@H](N)C(=O)Nc1nnsn1**

conformer	shape	relative energy (kcal/mol)
1	C1-Si2-C5-N6 77°; Si2-C5-N6-H25 37°; Si2-C5-C7-O8 -72°; C5-C7-N9-C10 -173°; C7-N9-C10-N11 180°; hydrogen bond N9-H···N6 2.10 Å	0.00
2	C1-Si2-C5-N6 166°; Si2-C5-N6-H25 167°; Si2-C5-C7-O8 92°; C5-C7-N9-C10 -8°; C7-N9-C10-N11 -179°	0.60
3	C1-Si2-C5-N6 -44°; Si2-C5-N6-H25 38°; Si2-C5-C7-O8 -73°; C5-C7-N9-C10 -174°; C7-N9-C10-N11 -1°; hydrogen bond N9-H···N6 2.09 Å	1.79

**C[Si](C)(C)[C@H](N)[C@H]1CCO[C@@H]1OC[C@H]1CCC[C@H]2CCCC[C@@H]21**

conformer	shape	relative energy (kcal/mol)
1	C1-Si2-C5-N6 71°; Si2-C5-N6-H34 175°; Si2-C5-C7-C8 178°; O10-C11-O12-C13 66°; C11-O12-C13-C14 170°	0.00
2	C1-Si2-C5-N6 -54°; Si2-C5-N6-H34 57°; Si2-C5-C7-C8 81°; O10-C11-O12-C13 62°; C11-O12-C13-C14 177°	0.02
3	C1-Si2-C5-N6 -168°; Si2-C5-N6-H34 -60°; Si2-C5-C7-C8 176°; O10-C11-O12-C13 64°; C11-O12-C13-C14 179°	0.19
4	C1-Si2-C5-N6 69°; Si2-C5-N6-H34 58°; Si2-C5-C7-C8 82°; O10-C11-O12-C13 64°; C11-O12-C13-C14 179°	0.56
5	C1-Si2-C5-N6 -66°; Si2-C5-N6-H34 -180°; Si2-C5-C7-C8 79°; O10-C11-O12-C13 66°; C11-O12-C13-C14 -170°	1.30